Calculated geometry (gas phase, Å, at the energy minimum)

43
C14H22N2O4S
H -2.2052 -2.4036 0.4912
C -1.3878 -1.6987 0.3037
C 2.7614 1.1174 1.3023
H -3.1944 -0.6138 -1.9448
H 0.7697 -2.1684 -1.3483
O -0.0606 -3.6594 1.0049
H -2.0180 -0.6821 2.0316
C 1.5905 -0.5288 -0.2004
H 1.9397 -2.6422 -0.1110
H 0.5716 5.9503 -1.2533
H -0.8896 5.6849 -2.2463
H 0.6303 4.8936 -2.6929
C -0.0032 -2.2956 0.6530
C -0.2635 -4.5122 -0.1070
H 0.6780 0.4605 2.5680
O -1.4688 -1.1590 -0.9784
C -2.5388 -0.2286 -1.1632
N -1.2386 -0.7030 1.3852
H 1.9941 1.8694 1.1100
H 2.9649 -1.0108 1.3332
H 0.6094 -4.5382 -0.7607
C -2.0068 1.1101 -1.5476
H -1.1313 -4.1985 -0.6941
H -0.4415 -5.5066 0.2909
H -0.3173 -2.0631 2.7715
H 0.7794 0.1703 -0.4127
C -1.3185 2.0028 -0.7713
O -0.9777 1.9128 0.5256
H 2.3657 -0.3423 -0.9460
C 2.1639 -0.2779 1.1887
C 1.1071 -1.9682 -0.3321
C 0.0230 5.2370 -1.8577
H 1.6186 -0.8766 3.1893
C -0.0408 -1.4252 1.9327
H -3.1249 -0.1438 -0.2444
H 3.1654 1.2930 2.3001
H -1.0690 0.9768 0.8320
N -1.3360 3.1575 -2.8059
O -0.2841 4.1527 -0.9846
S -2.1372 1.7493 -3.1365
C 1.1182 -0.5024 2.2953
H 3.5672 1.2595 0.5819
C -0.9645 3.1511 -1.5519
SMILES: COc1nsc(CO[C@@H]2N[C@@H]3C[C@H](C)CC[C@@]32OC)c1O

43
C14H22N2O4S
C 1.2490 0.9650 1.7132
H -5.5912 1.7177 -0.0366
O -3.9104 1.4601 -1.2237
S -2.9292 -1.5026 0.8122
N 2.1934 -2.0062 -1.0111
O -0.0461 -2.6859 -0.6496
H -2.7656 0.5443 -3.0163
H -4.1364 2.5658 0.5149
H 3.6346 0.2984 0.1499
H 2.3662 -0.4978 2.8103
H 4.4587 0.8222 3.0224
O -2.3143 -0.2684 -2.7643
C 0.2406 0.1030 0.9244
H 3.0707 1.7552 3.5886
C 2.1896 -1.2805 0.2829
H 0.7856 1.3056 2.6415
C -4.7113 2.2692 -0.3596
H -0.1232 -0.7268 1.5296
H 4.1243 -1.0083 1.2415
C -3.4481 0.3265 -0.6712
H 0.0317 2.0083 -1.0041
C 1.0298 -0.4416 -0.2416
C -2.2376 -1.6189 -0.7576
C -2.6327 -0.5272 -1.4708
H -4.9939 3.1356 -0.9461
C 0.7781 -1.6626 -1.1844
H 0.4753 -1.4452 -2.2129
C 0.5912 1.3750 -1.6994
H -0.6282 0.6984 0.6378
O 1.5699 0.6047 -1.0361
H -1.7604 -3.6942 -0.8946
N -3.6919 -0.0527 0.5519
C 3.2742 -0.4272 0.8786
C -1.3485 -2.7358 -1.2046
C 2.5880 0.2799 2.0701
H 3.7688 2.0843 2.0017
H -0.1147 0.7500 -2.2503
H 1.4718 1.8582 1.1247
C 3.5254 1.2927 2.7120
H -1.2959 -2.7169 -2.2972
H 2.3490 -3.0049 -0.9467
H 1.7910 -1.9291 1.0714
H 1.1226 2.0130 -2.4008
SMILES: COc1nsc(CO[C@@H]2N[C@H]3C[C@@H](C)CC[C@@]32OC)c1O

43
C14H22N2O4S
H -0.9933 1.3737 -1.7625
H 1.6065 0.3312 -0.8248
S 4.6655 -1.7190 1.0727
C -3.1573 0.8372 1.6806
N -1.4188 -1.5914 0.9105
H -5.5033 -0.4539 0.9908
H 2.2086 -1.1853 2.5166
H -0.2467 -0.7303 2.5022
H -3.1855 -0.1203 2.2041
C -1.6687 -0.6302 -0.1945
C 3.2219 -0.8934 0.6529
C 4.5933 -0.8321 -1.1802
C -0.3072 -0.8125 1.4105
O 2.4129 0.2200 -1.3599
H -5.8111 1.2830 0.9146
H 1.8696 0.3577 1.7099
C 2.0463 -0.7093 1.5450
C -5.3096 0.4535 0.4162
C -1.7208 1.3271 1.5214
H -3.2735 -0.2031 -1.5767
C -3.8119 0.6959 0.3099
O 0.1464 1.1157 -0.0446
C -0.3308 1.9369 -1.1015
H -1.0946 -0.8803 -1.0912
C -3.1418 -0.4126 -0.5132
O 4.9047 -0.4996 -2.4375
H 6.9680 -0.4432 -2.2342
H -3.6556 1.6463 -0.2146
H -1.7532 2.3193 1.0681
H -0.8595 2.8116 -0.7236
H -5.7596 0.3272 -0.5690
H -3.6501 -1.3603 -0.3155
O 0.9131 -1.2884 0.8988
H -1.2273 1.4421 2.4888
H -3.7162 1.5572 2.2810
N 5.4023 -1.4909 -0.3911
C -0.8704 0.4145 0.6432
C 6.2051 -0.9052 -2.8580
H 6.3068 -1.9869 -2.7965
H 6.2961 -0.5702 -3.8852
H 0.5422 2.2600 -1.6611
C 3.3233 -0.4597 -0.6372
H -1.1660 -2.5320 0.6348
SMILES: COc1nsc(CO[C@@H]2N[C@H]3C[C@@H](C)CC[C@]32OC)c1O

21
C6H7N5OS2
H 0.0674 -1.8538 -1.2085
S -0.3153 -0.6307 -4.3746
H 1.1681 2.3670 -1.2304
C -1.8468 -0.8827 3.4803
C 0.1197 -1.3223 -2.1460
C 0.9771 -0.2222 -2.4194
H -1.5056 -0.1661 4.2240
C 0.4586 1.2323 0.2779
O -0.8877 -1.0025 2.4291
N 1.3362 1.5190 -0.7164
S -0.5471 2.4095 1.0586
H -2.8050 -0.5548 3.0838
N -1.1803 1.2676 2.0923
H -1.9286 -1.8738 3.9109
C -0.6116 0.1303 1.7912
H 2.3014 -0.3058 -0.7452
N 0.8302 0.2625 -3.6441
N 0.3082 0.0354 0.7838
H 2.7803 0.8254 -2.0216
C 1.9384 0.4234 -1.4646
N -0.6577 -1.6575 -3.1612
SMILES: COc1nsc(NCc2cnsn2)n1

19
C4H7BN2O4S
N 0.1163 -0.6651 -0.4433
H -0.2850 1.8854 -0.9486
H 1.3281 1.7405 -0.2873
O -0.2984 3.7928 1.7286
H -0.5735 2.9981 2.1915
N -0.5904 -2.5391 0.7575
C -0.0243 -4.1398 -1.2717
H 0.2821 -4.5727 -2.2166
H -1.0778 -4.3333 -1.0830
H 0.5647 -4.5463 -0.4528
C 0.3054 2.0289 -0.0433
S -0.8341 -1.2894 1.8291
O -0.1990 1.1485 0.9934
B 0.2110 3.5087 0.5035
C -0.2467 -0.1373 0.6857
O 0.2089 -2.7373 -1.4046
O 0.6581 4.5029 -0.3020
H 0.5582 5.3685 0.0997
C -0.1034 -2.0141 -0.3358
SMILES: COc1nsc(OCB(O)O)n1